Enthalpies of isomers, calculated (isolated molecules, 298.15 K)

**C9H20N4O3S (±0.3 kcal/mol)**

{"isomer": "CN[C@]1([N+](=O)[O-])CN[C@H](CO)S[C@@H]1CN(C)C", "enthalpy_above_the_lowest_of_these_kcal_per_mol": 0.0}
{"isomer": "CN[C@]1([N+](=O)[O-])CN[C@@H](CO)S[C@@H]1CN(C)C", "enthalpy_above_the_lowest_of_these_kcal_per_mol": 1.7}
{"isomer": "CN[C@]1([N+](=O)[O-])CN[C@@H](CO)S[C@H]1CN(C)C", "enthalpy_above_the_lowest_of_these_kcal_per_mol": 1.9}
{"isomer": "CN[C@]1([N+](=O)[O-])CN[C@H](CO)S[C@H]1CN(C)C", "enthalpy_above_the_lowest_of_these_kcal_per_mol": 2.5}

**C7H9NO2 (±0.2 kcal/mol)**

{"isomer": "N/C=C\\[C@H](O)c1ccco1", "enthalpy_above_the_lowest_of_these_kcal_per_mol": 0.0}
{"isomer": "N/C=C/[C@H](O)c1ccco1", "enthalpy_above_the_lowest_of_these_kcal_per_mol": 1.2}

**C8H14Cl2S (±0.2 kcal/mol)**

{"isomer": "CC(C)[C@H]1C[C@H](Cl)SC[C@@H]1Cl", "enthalpy_above_the_lowest_of_these_kcal_per_mol": 0.0}
{"isomer": "CC(C)[C@H]1C[C@H](Cl)SC[C@H]1Cl", "enthalpy_above_the_lowest_of_these_kcal_per_mol": 0.5}
{"isomer": "CC(C)[C@H]1C[C@@H](Cl)SC[C@@H]1Cl", "enthalpy_above_the_lowest_of_these_kcal_per_mol": 1.6}
{"isomer": "CC(C)[C@H]1C[C@@H](Cl)SC[C@H]1Cl", "enthalpy_above_the_lowest_of_these_kcal_per_mol": 2.7}

**C9H15F3O (±0.2 kcal/mol)**

{"isomer": "CO[C@H]1CCCCC[C@@H]1C(F)(F)F", "enthalpy_above_the_lowest_of_these_kcal_per_mol": 0.0}
{"isomer": "CO[C@H]1CCCCC[C@H]1C(F)(F)F", "enthalpy_above_the_lowest_of_these_kcal_per_mol": 0.9}

**C9H13NO4S (±0.7 kcal/mol)**

{"isomer": "NS(=O)(=O)c1cccc(C(CO)CO)c1", "enthalpy_above_the_lowest_of_these_kcal_per_mol": 0.0}
{"isomer": "NCS(=O)(=O)c1cccc(O)c1CCO", "enthalpy_above_the_lowest_of_these_kcal_per_mol": 1.5}
{"isomer": "CS(=O)(=O)COCOCc1ccncc1", "enthalpy_above_the_lowest_of_these_kcal_per_mol": 22.6}

**C9H15N5O2S (±0.3 kcal/mol)**

{"isomer": "CS[C@H]1C[C@@H](NC(=O)c2nnon2)CCCN1", "enthalpy_above_the_lowest_of_these_kcal_per_mol": 0.0}
{"isomer": "CS[C@H]1C[C@H](NC(=O)c2nnon2)CCCN1", "enthalpy_above_the_lowest_of_these_kcal_per_mol": 1.7}

**C4H8O3 (±0.3 kcal/mol)**

{"isomer": "COCCC(=O)O", "enthalpy_above_the_lowest_of_these_kcal_per_mol": 0.0}
{"isomer": "O=COCCCO", "enthalpy_above_the_lowest_of_these_kcal_per_mol": 2.2}
{"isomer": "COCCOC=O", "enthalpy_above_the_lowest_of_these_kcal_per_mol": 15.5}

**C18H28N2O3S (±0.3 kcal/mol)**

{"isomer": "COc1occ2c1C[C@H](O[C@H]1CC[C@@]3(S)C[C@H](N(C)C)N[C@@H]13)CC2", "enthalpy_above_the_lowest_of_these_kcal_per_mol": 0.0}
{"isomer": "COc1occ2c1C[C@H](O[C@@H]1CC[C@]3(S)C[C@H](N(C)C)N[C@H]13)CC2", "enthalpy_above_the_lowest_of_these_kcal_per_mol": 0.1}
{"isomer": "COc1occ2c1C[C@H](O[C@H]1CC[C@@]3(S)C[C@@H](N(C)C)N[C@H]13)CC2", "enthalpy_above_the_lowest_of_these_kcal_per_mol": 9.0}
{"isomer": "COc1occ2c1C[C@H](O[C@H]1CC[C@@]3(S)C[C@H](N(C)C)N[C@H]13)CC2", "enthalpy_above_the_lowest_of_these_kcal_per_mol": 10.2}